Calculated acidities (isolated molecules, 298.15 K, machine-learned potential, ±2 kJ/mol)

**CC(=O)Nc1ccc(S)o1**

ion formed: atom; deprotonation enthalpy (kJ/mol)
CC(=O)Nc1ccc([S-])o1: S; 1395.8
CC(=O)[N-]c1ccc(S)o1: N; 1420.7
[CH2-]C(=O)Nc1ccc(S)o1: C; 1519.0

**CC(=O)Oc1ccc(CO)o1**

[CH2-]C(=O)Oc1ccc(CO)o1: C; 1491.6
CC(=O)Oc1ccc(C[O-])o1: O; 1532.3

**CC(=O)Oc1ccc(Cc2ccccc2)o1**

[CH2-]C(=O)Oc1ccc(Cc2ccccc2)o1: C; 1502.9